Heats of reaction (calculated, gas phase, 298.15 K, ±0.7 kcal/mol)

reaction                                                                       type                                                       reaction enthalpy (kcal/mol)  ΔG (kcal/mol)  log10 K
O=Cc1c[nH]c(C(=O)O)n1 + [H][H] = O=C(O)c1nc(CO)c[nH]1                          reverse of the loss of hydrogen from the alcohol           -15.5                         -7.2           5.3
NC(=O)c1cccc(N)c1N = N#Cc1cccc(N)c1N + O                                       reverse of the addition of water to the C≡N bond           17.9                          6.1            -4.5
CC(C)(Cl)c1ccc(C#N)s1 + Cl = CC(C)c1ccc(C#N)s1 + ClCl                          reverse of the chlorination of a saturated carbon          30.0                          28.9           -21.2
CC(O)C=CC(=O)C(F)F = C=CC=CC(=O)C(F)F + O                                      reverse of the addition of water to the C=C bond           7.1                           -4.1           3.0
CCO + CNc1cc(S(N)(=O)=O)ccc1OC(C)C = CNc1cc(S(N)(=O)=O)ccc1OC(C)CCO + C        reverse of the exchange of groups with methane             -2.8                          0.0            0.0
O=[N+]([O-])N1CCN(C(F)(F)F)CC1Cl + Cl = O=[N+]([O-])N1CCN(C(F)(F)F)CC1 + ClCl  reverse of the chlorination of a saturated carbon          29.5                          28.8           -21.1
CC(C)c1ncc(N)cn1 + 2 O = CC(C)c1ncc([N+](=O)[O-])cn1 + 3 [H][H]                reverse of the reduction of the nitro group with hydrogen  111.8                         108.6          -79.6
NC(=O)C(Br)CCCO = NC(=O)C(Br)CCC=O + [H][H]                                    reverse of the hydrogenation of the C=O bond               16.1                          7.6            -5.6
ClCCC(Br)Br + Br = BrCCC(Br)Br + Cl                                            reverse of the exchange of bromine for chlorine            -2.2                          -2.0           1.5
CCCC(N)=O + Cc1ccccc1 = CC(CC(N)=O)c1ccccc1 + C                                reverse of the exchange of groups with methane             -4.4                          -0.4           0.3